A relaxed molecule, calculated positions (Å). Atoms in the order of the SMILES, hydrogens last

## N=C(CF)C(=O)O

Bonds of each atom but hydrogen, with their lengths:
N1: C2 1.267, H8 1.019
C2: N1 1.267, C3 1.499, C5 1.508
C3: C2 1.499, F4 1.379, H9 1.088, H10 1.090
F4: C3 1.379
C5: C2 1.508, O6 1.202, O7 1.329
O6: C5 1.202
O7: C5 1.329, H11 0.973

Positions:
N1 1.353 -0.136 0.642
C2 0.218 -0.034 0.088
C3 -0.281 -0.835 -1.077
F4 0.691 -1.737 -1.454
C5 -0.741 0.989 0.643
O6 -1.836 1.149 0.174
O7 -0.265 1.677 1.675
H8 1.921 -0.854 0.194
H9 -0.507 -0.182 -1.918
H10 -1.186 -1.377 -0.803
H11 0.634 1.340 1.835